# Electron affinities of radicals, computed (gas phase, 298.15 K, machine-learned potential, ±2 kJ/mol)

radical                    anion                       electron affinity (kJ/mol)
COC(=O)[C]1CCC(OC)CC1      COC(=O)[C-]1CCC(OC)CC1      136.5
CN(C)c1cc(C([O])=O)[nH]n1  CN(C)c1cc(C(=O)[O-])[nH]n1  384.3
CN(C)C1=N[N]C(C(=O)O)=C1   CN(C)c1cc(C(=O)O)[n-]n1     255.7